Proton affinities, calculated (gas phase, 298.15 K, ±0.5 kcal/mol):

**CC#CN(C(=O)O)c1ccc(Cl)cc1**

ion formed: atom, proton affinity (kcal/mol)
CC#CN(C(O)=[OH+])c1ccc(Cl)cc1: O, 204.4
CC#CN(C(=O)[OH2+])c1ccc(Cl)cc1: O, 175.0

**O=Cc1ccc(C2CC2)nn1**

O=Cc1ccc(C2CC2)[nH+]n1: N, 219.7
O=Cc1ccc(C2CC2)n[nH+]1: N, 217.6
[OH+]=Cc1ccc(C2CC2)nn1: O, 198.3

**acetylcyclohexane (CC(=O)C1CCCCC1)**

CC(=[OH+])C1CCCCC1: O, 203.4

**COc1cc(O)[nH]n1**

COc1cc(O)[nH][nH+]1: N, 220.9
C[OH+]c1cc(O)[nH]n1: O, 185.9
COc1cc([OH2+])[nH]n1: O, 164.2

**CC(=O)c1cccc(C=CCO)c1**

CC(=[OH+])c1cccc(C=CCO)c1: O, 208.2
CC(=O)c1cccc(C=CC[OH2+])c1: O, 192.1

**CC(Br)C#Cc1nc(C#N)n(CN)n1**

CC(Br)C#Cc1nn(CN)c(C#N)[nH+]1: N, 208.8
CC(Br)C#Cc1nc(C#N)n(CN)[nH+]1: N, 204.5
CC(Br)C#Cc1nc(C#N)n(C[NH3+])n1: N, 199.4
CC(Br)C#Cc1nc(C#[NH+])n(CN)n1: N, 181.6

**NCCOC(=S)CC(N)=O**

NC(=O)CC(=S)OCC[NH3+]: N, 235.6

**CC(=O)C=CC(C=O)CC#N**

CC(=[OH+])C=CC(C=O)CC#N: O, 198.3
CC(=O)C=CC(C=O)CC#[NH+]: N, 194.4

**CCc1ccc2nc(C(C)C)[nH]c2c1**

CCc1ccc2[nH+]c(C(C)C)[nH]c2c1: N, 236.4

**CC(=O)OC1CC(Br)OC1=O**

CC(=O)OC1CC(Br)OC1=[OH+]: O, 200.3
CC(=[OH+])OC1CC(Br)OC1=O: O, 200.0
CC(=O)[OH+]C1CC(Br)OC1=O: O, 176.6

**C[Si](C)(C)OC=Cc1cccs1**

C[Si](C)(C)[OH+]C=Cc1cccs1: O, 198.8

**C=CCCC(=O)OC(C)C**

C=CCCC(=[OH+])OC(C)C: O, 209.8
C=CCCC(=O)[OH+]C(C)C: O, 185.3